Bond dissociation enthalpy by substituent, computed (gas phase, 298.15 K, from a machine-learned potential, ±0.02 eV):

substituent: molecule; product; bond dissociation enthalpy (eV)
- acetyl: CCOC(=O)C(O)C(C)=O; CC[O] + CC(=O)C(O)[C]=O; 4.313
- carbamoyl: CCOC(=O)C(O)C(N)=O; CC[O] + NC(=O)C(O)[C]=O; 4.369
- carboxy: CCOC(=O)C(O)C(=O)O; CC[O] + O=[C]C(O)C(=O)O; 4.409
- mercapto: CCOC(=O)C(O)S; CC[O] + O=[C]C(O)S; 4.414
- ethyl: CCOC(=O)C(O)CC; CC[O] + CCC(O)[C]=O; 4.419
- amino: CCOC(=O)C(N)O; CC[O] + NC(O)[C]=O; 4.423
- methoxy: CCOC(=O)C(O)OC; CC[O] + COC(O)[C]=O; 4.447
- benzyl: CCOC(=O)C(O)Cc1ccccc1; CC[O] + O=[C]C(O)Cc1ccccc1; 4.453